Computed tautomeric equilibria (isolated molecules, 298.15 K, ±0.9 kcal/mol)

| tautomer A | tautomer B | ΔH (A to B) (kcal/mol) | ΔG (A to B) (kcal/mol) |
| --- | --- | --- | --- |
| COC(Br)(N=C(O)c1nnon1)c1cnnnc1CO | COC(Br)(NC(=O)c1nnon1)c1cnnnc1CO | -12.5 | -12.7 |